## Geometry and vibrations (computed, gas phase, Å, at the energy minimum)

### FC(F)(F)[C@H](c1ccccc1)[C@@H]1CO1, C10H9F3O

23
FC(F)(F)[C@H](c1ccccc1)[C@@H]1CO1
C -2.4698 -0.6930 1.0488
C 1.5584 -0.3235 -1.4594
H -2.4749 -0.8964 3.1857
O 2.4020 -0.6657 -0.3664
H -0.1587 -0.0642 3.4398
H 2.0964 -0.0528 -2.3606
C 0.3437 0.5379 -1.1726
H 1.1497 0.5924 1.4610
H -0.3216 0.4365 -2.0336
H -2.1757 -0.3799 -1.0512
H 0.8438 -2.1084 -0.3912
C 0.1369 0.2412 1.3426
C -0.4254 0.1552 0.0676
C 0.7392 2.0044 -1.1812
H 2.2335 -2.4149 -1.5629
C 1.6460 -1.7052 -0.9962
H -3.4818 -1.0522 0.9271
C -0.6032 -0.1362 2.4574
C -1.7315 -0.3138 -0.0664
F 1.2757 2.3400 -2.3659
C -1.9047 -0.6046 2.3152
F 1.6412 2.3069 -0.2452
F -0.3191 2.7963 -0.9925

Harmonic vibrations (cm^-1): 44, 62, 76, 93, 154, 169, 252, 283, 313, 321, 381, 414, 459, 522, 541, 600, 625, 658, 712, 724, 775, 804, 860, 864, 891, 912, 937, 980, 990, 1010, 1019, 1052, 1084, 1101, 1108, 1150, 1172, 1175, 1180, 1204, 1210, 1225, 1290, 1303, 1321, 1349, 1362, 1389, 1440, 1491, 1531, 1536, 1632, 1655, 3058, 3117, 3148, 3172, 3186, 3197, 3208, 3216, 3231
Zero-point energy: 108.6 kcal/mol
Entropy at 298.15 K (vibrations below 60 cm^-1 counted as 60): 454.6 J/(mol K)
Rotational constants (GHz): 1.033, 0.565, 0.465

### C=C(/C=C/C(C)(C)C)c1ccc(C(F)(F)F)cc1, C15H17F3

35
C=C(/C=C/C(C)(C)C)c1ccc(C(F)(F)F)cc1
C -0.5732 -0.2778 1.6341
H -0.5564 4.2117 1.6851
C -0.1967 -1.3877 -1.2925
F 1.9779 -0.9111 -4.8697
H 2.5837 -2.1636 0.4702
H -2.3223 3.0357 3.0119
F 1.4926 -3.0035 -4.8317
C -0.1254 3.2448 1.4219
C 0.3046 -1.5276 -2.5760
H -3.0626 1.8232 0.2893
H -2.6978 3.5307 0.5739
C -0.5821 0.8740 0.9515
C 0.6179 -1.6238 -0.1794
C 2.4577 -2.1303 -1.6723
H -1.0488 -0.3292 2.6066
H -1.2296 -1.1054 -1.1448
H -1.1628 1.8097 3.5238
H -2.6793 1.3285 2.7508
C -1.2160 2.1695 1.3822
H 3.4891 -2.4118 -1.8215
C -1.8829 2.0733 2.7486
F 3.4453 -2.3430 -4.2079
H 0.6381 2.9954 2.1586
H 0.6565 -3.4807 1.7339
H 0.3594 3.3429 0.4497
H -1.8090 2.6310 -0.6586
H -0.0864 0.9135 -0.0148
C 1.9457 -1.9930 -0.3857
H -0.1914 -2.4936 3.0517
C -2.2608 2.5608 0.3318
H -0.3326 -1.3537 -3.4319
C 2.1455 -2.0399 -4.1654
C 1.6351 -1.8966 -2.7640
C 0.1910 -2.5556 2.0421
C 0.0761 -1.5168 1.1982

Harmonic vibrations (cm^-1): 6, 28, 32, 51, 84, 108, 138, 174, 176, 213, 234, 238, 272, 284, 308, 314, 343, 351, 378, 403, 411, 442, 445, 475, 503, 571, 583, 601, 616, 628, 658, 716, 738, 769, 788, 806, 859, 868, 876, 913, 946, 949, 962, 963, 980, 985, 995, 1006, 1037, 1050, 1057, 1088, 1125, 1143, 1174, 1203, 1206, 1224, 1244, 1304, 1315, 1319, 1338, 1343, 1358, 1372, 1397, 1402, 1426, 1433, 1447, 1486, 1491, 1494, 1510, 1510, 1526, 1556, 1619, 1646, 1668, 1696, 3024, 3026, 3031, 3101, 3104, 3106, 3108, 3110, 3112, 3133, 3148, 3164, 3189, 3194, 3204, 3218, 3242
Zero-point energy: 178.1 kcal/mol
Entropy at 298.15 K (vibrations below 60 cm^-1 counted as 60): 564.9 J/(mol K)
Rotational constants (GHz): 0.760, 0.178, 0.159

### c1ccc2c(c1)ncc1ncncc12, C11H7N3

21
c1ccc2c(c1)ncc1ncncc12
H 1.3588 3.6846 2.6650
C 0.0295 0.8423 0.5958
H -1.8915 1.7131 1.1254
C 0.2624 -2.2025 -1.5484
H -2.5264 0.0445 -0.0802
C -0.8152 1.7796 1.2203
C 0.6161 -1.0990 -0.7521
H -3.1057 -1.8860 -1.4650
H -1.3283 -3.3319 -2.4119
C 2.3263 0.1225 0.1902
C -1.0612 -2.4817 -1.8013
H 3.3837 0.2905 0.3579
C -1.7400 -0.5766 -0.4842
H 1.0603 -2.8121 -1.9466
C -0.3928 -0.2737 -0.2121
N -0.3533 2.7781 1.9469
C -2.0676 -1.6634 -1.2645
N 1.9688 -0.8853 -0.5400
C 1.3986 1.0384 0.7972
C 0.9904 2.8619 2.0677
N 1.8874 2.0566 1.5397

Harmonic vibrations (cm^-1): 96, 101, 222, 241, 241, 413, 420, 425, 445, 511, 518, 544, 556, 623, 643, 728, 755, 760, 776, 819, 850, 889, 917, 936, 962, 979, 1004, 1007, 1012, 1052, 1121, 1130, 1179, 1199, 1224, 1244, 1308, 1327, 1340, 1379, 1402, 1433, 1451, 1488, 1508, 1553, 1610, 1622, 1646, 1660, 3171, 3175, 3190, 3198, 3199, 3208, 3217
Zero-point energy: 99.5 kcal/mol
Entropy at 298.15 K (vibrations below 60 cm^-1 counted as 60): 395.2 J/(mol K)
Rotational constants (GHz): 1.689, 0.568, 0.425

### C/N=C(\Br)CN(C)C, C5H11BrN2

19
C/N=C(\Br)CN(C)C
H -1.9494 -0.8519 -0.9425
H -0.2502 0.1731 4.0478
H -1.9980 0.6917 -1.8243
H -1.6329 0.6749 -0.0973
H 1.6770 -0.7837 -0.6309
N 0.2104 -0.1584 2.0535
C -1.4873 0.1429 -1.0356
H 1.1995 -0.5921 -2.8666
H 1.3444 0.7728 3.5483
C 0.7096 0.2043 0.9679
C 0.6545 -0.6126 -0.2924
H 0.2055 -1.5793 -0.0203
Br 1.6612 1.8851 0.7385
C 0.3028 0.6559 3.2488
N -0.0711 0.0637 -1.3471
H -0.1075 1.6500 3.0692
H -0.2041 -1.6525 -2.6051
H -0.4048 -0.0774 -3.3956
C 0.1402 -0.6066 -2.6163

Harmonic vibrations (cm^-1): 29, 44, 70, 113, 203, 239, 253, 279, 311, 362, 397, 438, 460, 545, 650, 874, 952, 1053, 1060, 1073, 1106, 1108, 1124, 1181, 1186, 1218, 1309, 1314, 1393, 1437, 1446, 1469, 1486, 1487, 1492, 1504, 1506, 1508, 1518, 1751, 2942, 2948, 2963, 3036, 3080, 3083, 3085, 3107, 3128, 3132, 3149
Zero-point energy: 100.9 kcal/mol
Entropy at 298.15 K (vibrations below 60 cm^-1 counted as 60): 426.0 J/(mol K)
Rotational constants (GHz): 1.943, 0.906, 0.703

### CCCC[C@H](C)c1cc(S)[nH]n1, C9H16N2S

28
CCCC[C@H](C)c1cc(S)[nH]n1
H -0.4099 2.8306 4.1481
H 0.8969 -0.0542 -2.2095
H -0.7692 2.7429 0.5403
C 1.6305 -1.7354 -0.0033
N -1.4620 -0.3506 1.4676
H 0.8381 1.4218 -1.2747
H -2.7326 0.4523 -1.6587
H -1.9657 -0.0362 3.4202
H -0.9152 -1.0331 -0.8543
C 1.8077 -2.5425 -1.2827
S -1.6424 2.8987 3.6283
C -1.6913 0.6805 -1.8814
C -0.7567 0.0472 -0.8532
C -1.0344 1.8312 1.0450
H 1.5985 0.2766 0.7425
C 1.7221 -0.2269 -0.2193
H -1.4633 0.3145 -2.8826
C 0.7051 0.3378 -1.2078
H 0.9992 -2.3569 -1.9901
H 2.3998 -2.0268 0.7144
H 2.7454 -2.2862 -1.7787
H 1.8206 -3.6113 -1.0738
H -1.5766 1.7653 -1.8860
C -1.0824 0.5169 0.5293
N -1.6556 0.3929 2.5675
C -1.4059 1.7091 2.3666
H 2.7256 0.0226 -0.5749
H 0.6736 -1.9809 0.4612

Harmonic vibrations (cm^-1): 29, 45, 63, 93, 138, 162, 176, 186, 240, 247, 272, 283, 319, 374, 433, 448, 500, 519, 534, 654, 667, 738, 751, 821, 824, 850, 915, 952, 958, 979, 1000, 1014, 1024, 1058, 1088, 1099, 1140, 1150, 1169, 1183, 1222, 1270, 1274, 1320, 1330, 1344, 1376, 1393, 1398, 1412, 1417, 1419, 1461, 1480, 1486, 1495, 1502, 1505, 1510, 1513, 1519, 1575, 2682, 3016, 3025, 3031, 3032, 3038, 3052, 3060, 3071, 3078, 3104, 3106, 3112, 3118, 3267, 3672
Zero-point energy: 151.2 kcal/mol
Entropy at 298.15 K (vibrations below 60 cm^-1 counted as 60): 485.0 J/(mol K)
Rotational constants (GHz): 1.477, 0.400, 0.366

### COc1cccc(/C=C/CBr)c1, C10H11BrO

23
COc1cccc(/C=C/CBr)c1
C 0.5200 1.5672 0.7930
O -0.9946 -2.7199 -1.1249
H -0.7328 -3.1478 -3.0666
H -1.6033 -1.7439 3.1890
H 1.3349 1.4810 -1.1555
C -1.3283 -2.2575 1.1364
Br 0.9539 4.5824 -1.5293
H 1.7228 3.8895 0.7352
C 1.8277 3.3987 -0.2263
H -1.7950 -3.2291 1.2066
C -0.6167 -0.1708 2.1096
C 1.2061 2.0563 -0.2472
H 0.4261 2.1868 1.6794
C -1.2177 -1.4228 2.2319
C -0.1169 0.2498 0.8807
H 0.5593 -2.1443 -2.3741
C -0.8340 -1.8379 -0.1039
H 2.8680 3.3886 -0.5338
C -0.2338 -0.5943 -0.2349
H 0.1330 -0.2624 -1.1934
H -0.5337 0.4794 2.9698
H -1.0278 -1.4254 -2.7462
C -0.5170 -2.3237 -2.3957

Harmonic vibrations (cm^-1): 17, 47, 89, 100, 118, 209, 229, 257, 282, 297, 349, 439, 459, 463, 561, 579, 611, 645, 699, 753, 794, 841, 866, 890, 907, 979, 987, 992, 1012, 1083, 1088, 1106, 1166, 1179, 1183, 1199, 1226, 1233, 1293, 1307, 1328, 1354, 1373, 1467, 1486, 1494, 1507, 1517, 1529, 1636, 1649, 1700, 3022, 3090, 3102, 3142, 3160, 3165, 3180, 3182, 3197, 3212, 3222
Zero-point energy: 116.2 kcal/mol
Entropy at 298.15 K (vibrations below 60 cm^-1 counted as 60): 462.7 J/(mol K)
Rotational constants (GHz): 1.320, 0.234, 0.205